Isomers (calculated, gas phase, 298.15 K):

C6H5F3O2 (±0.2 kcal/mol):

isomer: relative enthalpy (kcal/mol)
- O=CC(C=O)/C=C/C(F)(F)F: 0.0
- O=CC(C=O)/C=C\C(F)(F)F: 1.2

C6H13ClO2Si (±0.5 kcal/mol):

- C[Si](C)(C)[C@H](CCl)C(=O)O: 0.0
- C[Si](C)(C)[C@H](Cl)CC(=O)O: 2.0
- C[Si](C)(C)C[C@H](Cl)C(=O)O: 4.1
- C[Si](C)(C)CC(=O)[C@H](O)Cl: 13.9

C3H7F3O2Si (±0.4 kcal/mol):

- CCO[SiH2]OC(F)(F)F: 0.0
- OCC[SiH2]OC(F)(F)F: 26.5
- CO[SiH2]COC(F)(F)F: 42.3
- OCCO[SiH2]C(F)(F)F: 46.9
- O[C@H](C[SiH3])OC(F)(F)F: 56.7

C3H9NOSi (±0.16 kcal/mol):

- N/C=C\[C@H](O)[SiH3]: 0.0
- N/C=C/[C@H](O)[SiH3]: 0.8

C12H14O4S (±0.7 kcal/mol):

- Cc1ccc(C(=O)CCC(=O)S(C)(=O)=O)cc1: 0.0
- COc1ccc([C@H]2COC(=O)[C@@H]2[S@@](C)=O)cc1: 11.5
- CS(=O)(=O)COC(=O)c1cccc(C2CC2)c1: 11.9
- COc1ccc(C(=O)CCC(=O)[S@](C)=O)cc1: 17.9

C9H11BO3 (±0.2 kcal/mol):

- COc1cccc(/C=C/B(O)O)c1: 0.0
- COc1cccc(/C=C\B(O)O)c1: 2.0

C11H13NO3 (±0.2 kcal/mol):

- COCCC(=O)/C=C(\O)c1ccncc1: 0.0
- COCCC(=O)/C=C(/O)c1ccncc1: 13.4

C9H11BO2 (±0.2 kcal/mol):

- OB(O)C/C=C/c1ccccc1: 0.0
- OB(O)C/C=C\c1ccccc1: 1.4